**Effects of one substituent, calculated (isolated molecules, 298.15 K, ±3 kJ/mol)**

Bond dissociation enthalpy

substituent	molecule	product	bond dissociation enthalpy (kJ/mol)
acetyl	CC(=O)c1ccccc1C	CC(=O)c1[c]cccc1C + [H]	464.0
isopropyl	Cc1ccccc1C(C)C	Cc1ccc[c]c1C(C)C + [H]	466.4
dimethylamino	Cc1ccccc1N(C)C	Cc1ccc[c]c1N(C)C + [H]	467.4
mercapto	Cc1ccccc1S	Cc1ccc[c]c1S + [H]	468.1
ethyl	CCc1ccccc1C	CCc1[c]cccc1C + [H]	468.3
cyclopropyl	Cc1ccccc1C1CC1	Cc1ccc[c]c1C1CC1 + [H]	468.7
phenyl	Cc1ccccc1-c1ccccc1	Cc1ccc[c]c1-c1ccccc1 + [H]	469.3
aminomethyl	Cc1ccccc1CN	Cc1ccc[c]c1CN + [H]	469.6
hydroxymethyl	Cc1ccccc1CO	Cc1ccc[c]c1CO + [H]	470.1
benzyl	Cc1ccccc1Cc1ccccc1	Cc1ccc[c]c1Cc1ccccc1 + [H]	470.1
amino	Cc1ccccc1N	Cc1ccc[c]c1N + [H]	472.6
acetamido	CC(=O)Nc1ccccc1C	CC(=O)Nc1[c]cccc1C + [H]	472.7
methoxycarbonyl	COC(=O)c1ccccc1C	COC(=O)c1[c]cccc1C + [H]	472.8
carboxy	Cc1ccccc1C(=O)O	Cc1ccc[c]c1C(=O)O + [H]	473.6
trifluoromethyl	Cc1ccccc1C(F)(F)F	Cc1ccc[c]c1C(F)(F)F + [H]	475.7
bromo	Cc1ccccc1Br	Cc1ccc[c]c1Br + [H]	475.8
ethynyl	C#Cc1ccccc1C	C#Cc1[c]cccc1C + [H]	475.8
chloro	Cc1ccccc1Cl	Cc1ccc[c]c1Cl + [H]	477.8
cyano	Cc1ccccc1C#N	Cc1ccc[c]c1C#N + [H]	478.1
acetoxy	CC(=O)Oc1ccccc1C	CC(=O)Oc1[c]cccc1C + [H]	479.1

Deprotonation enthalpy

substituent	molecule	product	deprotonation enthalpy (kJ/mol)
carboxy	O=C(O)N1CCC(c2ccccc2)CC1=O	O=C(O)N1CCC(c2ccccc2)[CH-]C1=O	1432.8
nitro	O=C1CC(c2ccccc2)CCN1[N+](=O)[O-]	O=C1[CH-]C(c2ccccc2)CCN1[N+](=O)[O-]	1467.7
cyano	N#CN1CCC(c2ccccc2)CC1=O	N#CN1CCC(c2ccccc2)[CH-]C1=O	1469.8
formyl	O=CN1CCC(c2ccccc2)CC1=O	O=CN1CCC(c2ccccc2)[CH-]C1=O	1472.8
methylsulfonyl	CS(=O)(=O)N1CCC(c2ccccc2)CC1=O	CS(=O)(=O)N1CCC(c2ccccc2)[CH-]C1=O	1474.5
acetyl	CC(=O)N1CCC(c2ccccc2)CC1=O	CC(=O)N1CCC(c2ccccc2)[CH-]C1=O	1482.5
trifluoromethyl	O=C1CC(c2ccccc2)CCN1C(F)(F)F	O=C1[CH-]C(c2ccccc2)CCN1C(F)(F)F	1494.5
methoxycarbonyl	COC(=O)N1CCC(c2ccccc2)CC1=O	COC(=O)N1CCC(c2ccccc2)[CH-]C1=O	1497.6
acetamido	CC(=O)NN1CCC(c2ccccc2)CC1=O	CC(=O)NN1CCC(c2ccccc2)[CH-]C1=O	1501.4
fluoro	O=C1CC(c2ccccc2)CCN1F	O=C1[CH-]C(c2ccccc2)CCN1F	1506.8
bromo	O=C1CC(c2ccccc2)CCN1Br	O=C1[CH-]C(c2ccccc2)CCN1Br	1510.7
vinyl	C=CN1CCC(c2ccccc2)CC1=O	C=CN1CCC(c2ccccc2)[CH-]C1=O	1516.1
acetoxy	CC(=O)ON1CCC(c2ccccc2)CC1=O	CC(=O)ON1CCC(c2ccccc2)[CH-]C1=O	1516.5
hydroxymethyl	O=C1CC(c2ccccc2)CCN1CO	O=C1[CH-]C(c2ccccc2)CCN1CO	1518.9
methylthio	CSN1CCC(c2ccccc2)CC1=O	CSN1CCC(c2ccccc2)[CH-]C1=O	1524.6
methoxy	CON1CCC(c2ccccc2)CC1=O	CON1CCC(c2ccccc2)[CH-]C1=O	1527.1
aminomethyl	NCN1CCC(c2ccccc2)CC1=O	NCN1CCC(c2ccccc2)[CH-]C1=O	1533.5
cyclopropyl	O=C1CC(c2ccccc2)CCN1C1CC1	O=C1[CH-]C(c2ccccc2)CCN1C1CC1	1544.7
tert-butyl	CC(C)(C)N1CCC(c2ccccc2)CC1=O	CC(C)(C)N1CCC(c2ccccc2)[CH-]C1=O	1544.9
isopropyl	CC(C)N1CCC(c2ccccc2)CC1=O	CC(C)N1CCC(c2ccccc2)[CH-]C1=O	1548.8

Hydrolysis of the C(=O)-N bond with O

substituent	molecule	product	reaction enthalpy (kJ/mol)
fluoro	CCC(N)C(=O)NCF	CCC(N)C(=O)O + NCF	13.0
bromo	CCC(N)C(=O)NCBr	CCC(N)C(=O)O + NCBr	18.2
methoxy	CCC(N)C(=O)NCOC	CCC(N)C(=O)O + COCN	26.0
acetoxy	CCC(N)C(=O)NCOC(C)=O	CC(=O)OCN + CCC(N)C(=O)O	26.3
ethynyl	C#CCNC(=O)C(N)CC	C#CCN + CCC(N)C(=O)O	27.2
methoxycarbonyl	CCC(N)C(=O)NCC(=O)OC	CCC(N)C(=O)O + COC(=O)CN	30.3
mercapto	CCC(N)C(=O)NCS	CCC(N)C(=O)O + NCS	30.9
methylthio	CCC(N)C(=O)NCSC	CCC(N)C(=O)O + CSCN	31.8
hydroxy	CCC(N)C(=O)NCO	CCC(N)C(=O)O + NCO	31.9
formyl	CCC(N)C(=O)NCC=O	CCC(N)C(=O)O + NCC=O	32.0
carboxy	CCC(N)C(=O)NCC(=O)O	CCC(N)C(=O)O + NCC(=O)O	32.2
methylsulfonyl	CCC(N)C(=O)NCS(C)(=O)=O	CCC(N)C(=O)O + CS(=O)(=O)CN	32.6
vinyl	C=CCNC(=O)C(N)CC	C=CCN + CCC(N)C(=O)O	32.6
aminomethyl	CCC(N)C(=O)NCCN	CCC(N)C(=O)O + NCCN	35.1
amino	CCC(N)C(=O)NCN	CCC(N)C(=O)O + NCN	35.1
cyclopropyl	CCC(N)C(=O)NCC1CC1	CCC(N)C(=O)O + NCC1CC1	35.1
4-pyridyl	CCC(N)C(=O)NCc1ccncc1	CCC(N)C(=O)O + NCc1ccncc1	36.3
phenyl	CCC(N)C(=O)NCc1ccccc1	CCC(N)C(=O)O + NCc1ccccc1	38.1
isopropyl	CCC(N)C(=O)NCC(C)C	CC(C)CN + CCC(N)C(=O)O	39.3
tert-butyl	CCC(N)C(=O)NCC(C)(C)C	CC(C)(C)CN + CCC(N)C(=O)O	39.7